**Calculated acidities of C=CC(CO)OC(=O)CB(O)O (isolated molecules, 298.15 K, ±0.5 kcal/mol)**

ion formed: atom | deprotonation enthalpy (kcal/mol)
- C=CC(CO)OC(=O)[CH-]B(O)O: C | 346.1
- C=CC(CO)OC(=O)CB([O-])O: O | 351.7